**Conformers (computed, gas phase, atoms numbered as in the SMILES, hydrogens last, machine-learned potential, ±0.4 kJ/mol)**

**COC[C@H](O)/C=C\[SiH3]**

conformer,shape,relative energy (kJ/mol)
1,C1-O2-C3-C4 174°; O2-C3-C4-O5 -57°; C3-C4-O5-H15 41°; C3-C4-C6-C7 109°; hydrogen bond O5-H···O2 2.21 Å,0.0
2,C1-O2-C3-C4 173°; O2-C3-C4-O5 -55°; C3-C4-O5-H15 45°; C3-C4-C6-C7 -97°; hydrogen bond O5-H···O2 2.19 Å,5.7
3,C1-O2-C3-C4 93°; O2-C3-C4-O5 48°; C3-C4-O5-H15 -33°; C3-C4-C6-C7 128°; hydrogen bond O5-H···O2 2.12 Å,7.4
4,C1-O2-C3-C4 -80°; O2-C3-C4-O5 -52°; C3-C4-O5-H15 37°; C3-C4-C6-C7 -96°; hydrogen bond O5-H···O2 2.20 Å,9.0
5,C1-O2-C3-C4 -174°; O2-C3-C4-O5 58°; C3-C4-O5-H15 -46°; C3-C4-C6-C7 -114°; hydrogen bond O5-H···O2 2.25 Å,10.5

**COC[C@H](O)/C=C\c1ccc(C#N)cc1**

conformer,shape,relative energy (kJ/mol)
1,C1-O2-C3-C4 176°; O2-C3-C4-O5 -56°; C3-C4-O5-H22 43°; C3-C4-C6-C7 -145°; C6-C7-C8-C9 -37°; hydrogen bond O5-H···O2 2.19 Å,0.0
2,C1-O2-C3-C4 -174°; O2-C3-C4-O5 59°; C3-C4-O5-H22 -50°; C3-C4-C6-C7 -147°; C6-C7-C8-C9 -36°,0.8
3,C1-O2-C3-C4 179°; O2-C3-C4-O5 -175°; C3-C4-O5-H22 -178°; C3-C4-C6-C7 -117°; C6-C7-C8-C9 42°,4.7
4,C1-O2-C3-C4 177°; O2-C3-C4-O5 -59°; C3-C4-O5-H22 49°; C3-C4-C6-C7 -68°; C6-C7-C8-C9 -48°; hydrogen bond O5-H···O2 2.27 Å,6.6

**COC[C@H](O)/C=C/c1ccc(OC)cc1**

conformer,shape,relative energy (kJ/mol)
1,C1-O2-C3-C4 176°; O2-C3-C4-O5 -56°; C3-C4-O5-H22 44°; C3-C4-C6-C7 -110°; C6-C7-C8-C9 177°; hydrogen bond O5-H···O2 2.19 Å,0.0
2,C1-O2-C3-C4 175°; O2-C3-C4-O5 -56°; C3-C4-O5-H22 44°; C3-C4-C6-C7 -108°; C6-C7-C8-C9 -9°; hydrogen bond O5-H···O2 2.19 Å,0.8
3,C1-O2-C3-C4 -76°; O2-C3-C4-O5 -49°; C3-C4-O5-H22 32°; C3-C4-C6-C7 -111°; C6-C7-C8-C9 173°; hydrogen bond O5-H···O2 2.15 Å,3.9
4,C1-O2-C3-C4 -177°; O2-C3-C4-O5 59°; C3-C4-O5-H22 -47°; C3-C4-C6-C7 -119°; C6-C7-C8-C9 168°; hydrogen bond O5-H···O2 2.25 Å,4.9